Calculated positions (bohr) and forces (hartree/bohr, ±0.00018), a distorted molecule. Atoms in the order of the SMILES, hydrogens last

CCCc1cccc(OC)c1:

Energy above the relaxed shape: 0.0199 hartree

atom x y z Fx Fy Fz
C1 3.881 -3.011 -3.071 -0.0142 0.0742 0.0352
C2 3.121 -3.629 -0.327 -0.0183 0.0293 -0.0146
C3 0.227 -3.755 0.094 0.0018 0.0260 -0.0577
C4 -1.088 -1.183 -0.394 0.0225 -0.0124 0.0330
C5 -2.470 -0.709 -2.543 0.0106 -0.0172 -0.0090
C6 -3.530 1.601 -2.953 -0.0127 0.0373 0.0159
C7 -3.302 3.538 -1.143 0.0053 -0.0263 -0.0266
C8 -1.851 3.051 0.943 0.0001 0.0212 0.0514
O9 -1.773 4.985 2.731 0.0012 -0.0053 -0.0122
C10 -0.344 4.538 4.975 -0.0144 0.0216 -0.0214
C11 -0.797 0.729 1.467 -0.0002 -0.0240 -0.0274
H12 3.155 -1.029 -3.576 0.0060 -0.0269 0.0065
H13 5.875 -2.809 -3.274 0.0154 -0.0082 -0.0021
H14 3.077 -4.223 -4.357 -0.0142 -0.0331 -0.0301
H15 3.911 -5.401 0.056 0.0125 -0.0274 0.0156
H16 3.850 -2.187 0.973 0.0044 -0.0058 -0.0032
H17 -0.198 -4.376 1.904 -0.0070 -0.0126 0.0358
H18 -0.568 -5.094 -1.286 0.0014 0.0004 0.0063
H19 -2.589 -2.127 -3.997 -0.0023 -0.0052 -0.0009
H20 -4.655 1.977 -4.589 -0.0028 -0.0006 -0.0089
H21 -4.120 5.347 -1.389 -0.0070 0.0130 -0.0018
H22 -0.502 6.306 6.007 0.0029 -0.0037 0.0031
H23 1.562 4.126 4.487 0.0193 -0.0014 -0.0008
H24 -1.123 3.002 5.987 -0.0091 -0.0156 0.0157
H25 0.243 0.301 3.174 -0.0011 0.0028 -0.0018